**Enthalpies of isomers, calculated (isolated molecules, 298.15 K)**

C13H8ClN (±3 kJ/mol):

isomer,enthalpy above the lowest of these (kJ/mol)
N#Cc1ccc(-c2ccc(Cl)cc2)cc1,0
N#Cc1cccc(-c2ccc(Cl)cc2)c1,1

C9H11F2NO4 (±1.1 kJ/mol):

isomer,enthalpy above the lowest of these (kJ/mol)
N#C[C@]1(C(F)F)CC[C@@H](C(=O)O)[C@@H]1C(O)O,0
N#C[C@]1(C(F)F)CC[C@H](C(=O)O)[C@@H]1C(O)O,11
N#C[C@]1(C(F)F)CC[C@H](C(=O)O)[C@H]1C(O)O,9
N#C[C@]1(C(F)F)CC[C@@H](C(=O)O)[C@H]1C(O)O,14

C4H4FNO4 (±0.8 kJ/mol):

isomer,enthalpy above the lowest of these (kJ/mol)
O=C1O[C@H]([N+](=O)[O-])C[C@H]1F,0
O=C1O[C@H]([N+](=O)[O-])C[C@@H]1F,7

C11H21N3O3S2Si (±4 kJ/mol):

isomer,enthalpy above the lowest of these (kJ/mol)
C=CN(O)C[Si@](C)(c1n[nH]cc1S(C)(=O)=O)[C@H](S)CC,260
C[Si](C)(C)n1cnc(S(=O)(=O)N[C@H]2C[C@@]2(S)CCO)c1,0

C14H16N2OS2 (±1.2 kJ/mol):

isomer,enthalpy above the lowest of these (kJ/mol)
O=C([C@H]1CCCS1)[C@H]1N[C@H]2c3cnccc3C[C@H]2S1,7
O=C([C@H]1CCCS1)[C@@H]1N[C@H]2c3cnccc3C[C@H]2S1,3
O=C([C@H]1CCCS1)[C@H]1N[C@@H]2c3cnccc3C[C@@H]2S1,0
O=C([C@H]1CCCS1)[C@H]1N[C@H]2c3cnccc3C[C@@H]2S1,47

C9H17NO (±2 kJ/mol):

isomer,enthalpy above the lowest of these (kJ/mol)
C[C@H]1CCCCC[C@@H]1/C=N/O,120
C=C[C@H]1CC[C@@]1(CC)CNO,252
C1C[C@H]2CCOCNC[C@@H]2C1,28
C1CC[C@H]2CCCO[C@@H]2NC1,0
C1CC[C@H]2CCO[C@@H]2CNC1,41